One bond to hydrogen stretched or pressed: calculated positions (Å) and forces (meV/Å, ±9); atoms in the order of the SMILES, hydrogens last

molecule               bond    relaxed length (Å)  length (Å)  force on H, away from its neighbour (meV/Å)  energy above the relaxed shape (meV)
COC(=O)C/C(O)=C/C1CC1  C9–H19  1.079               1.403       -4749                                        1040
CC/C(CBr)=N/O          C4–H14  1.082               1.189       -2778                                        166

COC(=O)C/C(O)=C/C1CC1

23
positions, forces
C 4.232 0.511 -1.115 -27 37 5
O 2.977 -0.169 -1.273 -8 -7 16
C 2.313 -0.380 -0.138 16 -1 -12
O 2.723 -0.029 0.947 4 3 -3
C 1.019 -1.121 -0.346 4 17 -1
C -0.098 -0.541 0.476 27 -4 90
O 0.142 -0.420 1.815 61 -29 -58
C -1.288 -0.223 -0.041 60 59 340
C -2.415 0.309 0.741 642 731 3933
C -3.816 -0.146 0.411 45 -21 208
C -3.386 1.251 0.075 62 51 173
H 4.642 0.594 -2.114 4 -3 -7
H 4.070 1.493 -0.679 7 -14 -8
H 4.890 -0.063 -0.471 12 -17 8
H 0.758 -1.127 -1.399 -2 -5 -10
H 1.205 -2.152 -0.029 -4 -3 3
H 1.096 -0.302 1.929 0 -8 -6
H -1.438 -0.385 -1.102 -50 22 -2
H -2.137 0.544 2.096 -888 -811 -4595
H -4.504 -0.286 1.230 -5 7 -39
H -3.924 -0.850 -0.402 18 -22 -1
H -3.209 1.486 -0.964 37 12 -20
H -3.785 2.061 0.665 -16 3 -17

CC/C(CBr)=N/O

15
positions, forces
C -0.428 -1.795 1.025 -6 -6 16
C 0.547 -0.954 0.220 25 -1 -29
C -0.004 0.349 -0.278 -6 66 -62
C 0.921 1.266 -1.003 -1212 1775 -1407
Br 1.971 2.288 0.290 -24 -4 -18
N -1.235 0.612 -0.054 -48 27 4
O -1.604 1.870 -0.553 -31 -6 25
H -1.302 -2.056 0.434 -2 3 0
H 0.056 -2.712 1.354 -2 8 -5
H -0.774 -1.252 1.902 1 -3 -4
H 1.435 -0.725 0.814 -1 -1 0
H 0.906 -1.516 -0.648 -1 6 10
H 1.646 0.713 -1.590 -20 49 -48
H 0.343 2.066 -1.666 1336 -1910 1512
H -2.530 1.918 -0.307 -9 -5 6